Calculated positions (Å) and forces (eV/Å, ±0.009), a distorted molecule. Atoms in the order of the SMILES, hydrogens last

CS(=O)(=O)CC(=O)C(=O)CCc1ccccc1:

Energy above the relaxed shape: 0.382 eV

atom,x (Å),y (Å),z (Å),Fx (eV/Å),Fy (eV/Å),Fz (eV/Å)
C1,-2.234,0.345,0.347,0.002,-0.002,-0.019
S2,-1.876,-0.660,1.749,0.025,-0.015,-0.016
O3,-0.884,-1.629,1.364,-0.026,0.016,0.015
O4,-3.116,-1.082,2.325,0.004,-0.004,0.003
C5,-1.068,0.427,2.935,-0.012,-0.003,-0.015
C6,0.429,0.258,2.822,-0.011,0.027,-0.022
O7,1.115,-0.186,3.708,0.025,-0.019,0.030
C8,1.057,0.728,1.511,-0.013,-0.009,-0.002
O9,0.627,1.747,1.013,0.006,-0.001,0.006
C10,2.174,-0.095,0.945,0.008,0.019,-0.017
C11,2.462,0.256,-0.512,0.011,-0.005,0.003
C12,1.284,-0.002,-1.419,0.010,-0.035,0.024
C13,0.710,1.032,-2.156,-0.017,0.054,-0.031
C14,-0.379,0.797,-2.989,0.093,-0.031,0.079
C15,-0.914,-0.483,-3.092,5.051,1.123,3.882
C16,-0.354,-1.522,-2.355,0.098,0.045,0.063
C17,0.736,-1.282,-1.526,-0.012,-0.021,-0.016
H18,-2.691,-0.331,-0.374,0.003,0.005,0.013
H19,-2.936,1.121,0.641,-0.003,0.002,0.002
H20,-1.318,0.762,-0.062,-0.003,-0.006,0.006
H21,-1.409,0.102,3.915,0.000,0.000,0.000
H22,-1.372,1.453,2.735,-0.005,0.005,0.005
H23,1.899,-1.144,1.065,-0.004,-0.015,0.007
H24,3.051,0.060,1.578,0.003,-0.002,0.000
H25,3.319,-0.334,-0.843,-0.012,-0.001,0.002
H26,2.746,1.305,-0.583,0.003,0.017,-0.001
H27,1.115,2.032,-2.068,0.007,-0.003,0.009
H28,-0.808,1.611,-3.556,-0.006,0.002,-0.005
H29,-1.657,-0.647,-3.662,-5.227,-1.153,-4.011
H30,-0.764,-2.519,-2.423,-0.006,0.009,-0.006
H31,1.156,-2.098,-0.954,0.006,0.001,0.010

Bond to hydrogen, length, relaxed length, force on H away from its neighbour:
C1–H18 1.089 1.089 -0.013
C1–H19 1.087 1.087 0.004
C1–H20 1.086 1.086 -0.007
C5–H21 1.087 1.087 0.000
C5–H22 1.089 1.089 0.005
C10–H23 1.091 1.091 0.016
C10–H24 1.093 1.093 0.002
C11–H25 1.092 1.092 -0.009
C11–H26 1.089 1.089 0.017
C13–H27 1.082 1.082 0.001
C14–H28 1.081 1.081 0.007
C15–H29 0.951 1.080 6.689
C16–H30 1.080 1.080 -0.006
C17–H31 1.081 1.081 0.007